Reaction enthalpies from bond strengths, calculated (gas phase, 298.15 K, bond dissociation enthalpies in kcal/mol, from a machine-learned potential, ±0.5 kcal/mol)

N#COc1nnco1 + [H][H] (hydrogen) -> Oc1nnco1 + C#N (hydrogen cyanide); broken O-C in N#COc1nnco1 72.1, H-H in [H][H] (hydrogen) 104.1; formed O-H in Oc1nnco1 84.3, C-H in C#N (hydrogen cyanide) 126.3; ΔH 176.2 - 210.6 = -34.4 kcal/mol